Vibrations of CCC1=C[C@@H](B(O)O)C1, C6H11BO2 (calculated, gas phase, harmonic)

Frequencies (harmonic, cm-1): 46, 58, 88, 164, 204, 210, 271, 347, 399, 425, 506, 562, 616, 674, 687, 726, 784, 860, 905, 922, 966, 978, 1016, 1036, 1046, 1061, 1076, 1130, 1179, 1192, 1210, 1238, 1277, 1289, 1380, 1394, 1418, 1445, 1479, 1484, 1505, 1513, 1675, 3021, 3042, 3046, 3050, 3077, 3103, 3115, 3124, 3183, 3837, 3851
Zero-point energy: 442 kJ/mol
Entropy at 298.15 K (vibrations below 60 cm^-1 counted as 60): 409.0 J/(mol K)
Rotational constants (GHz): 3.946, 0.809, 0.759